## Reaction enthalpies from bond strengths, computed (gas phase, 298.15 K, bond dissociation enthalpies in kJ/mol, machine-learned potential, ±2 kJ/mol)

COc1nccnc1C(F)F + Br (hydrogen bromide) -> FC(F)Br + COc1cnccn1: ΔH 38.9 kJ/mol
  broken: C-C in COc1nccnc1C(F)F 416.8, Br-H in Br (hydrogen bromide) 364.7
  formed: C-Br in FC(F)Br 292.7, C-H in COc1cnccn1 449.9

O=NC(CF)Cc1ccc(F)cc1 + F (hydrogen fluoride) -> FCc1ccc(F)cc1 + O=NCCF: ΔH 64.2 kJ/mol
  broken: C-C in O=NC(CF)Cc1ccc(F)cc1 203.0, F-H in F (hydrogen fluoride) 570.3
  formed: C-F in FCc1ccc(F)cc1 413.8, C-H in O=NCCF 295.3